Calculated reaction enthalpies from bond strengths (isolated molecules, 298.15 K, bond dissociation enthalpies in kcal/mol, machine-learned potential, ±0.6 kcal/mol)

FC(F)(F)c1cccc2c1CCCC2C=Nc1cccnc1 + Cl -> FC(F)(F)c1cc(Cl)cc2c1CCCC2C=Nc1cccnc1 + [H][H]; broken C-H in FC(F)(F)c1cccc2c1CCCC2C=Nc1cccnc1 113.4, Cl-H in Cl 103.0; formed C-Cl in FC(F)(F)c1cc(Cl)cc2c1CCCC2C=Nc1cccnc1 96.8, H-H in [H][H] 104.1; ΔH 216.4 - 200.9 = 15.5 kcal/mol

FC(F)(F)c1ccsn1 + ClCl -> Cl + FC(F)(F)c1cc(Cl)sn1; broken H-C in FC(F)(F)c1ccsn1 117.9, Cl-Cl in ClCl 57.8; formed H-Cl in Cl 103.0, C-Cl in FC(F)(F)c1cc(Cl)sn1 96.8; ΔH 175.7 - 199.8 = -24.1 kcal/mol